A relaxed molecule, calculated positions (Å). Atoms in no particular order

atom,x (Å),y (Å),z (Å)
H1,-0.685,-0.338,-2.166
C2,-0.389,0.546,0.395
C3,0.317,-1.272,1.823
H4,-3.139,2.139,0.482
O5,2.522,-2.034,1.856
F6,-1.131,1.402,-3.089
H7,-2.738,-0.222,-0.718
C8,1.621,-1.160,1.335
C9,-2.329,0.671,-1.194
C10,1.923,-0.191,0.385
C11,0.911,0.655,-0.074
H12,3.918,-2.100,0.322
H13,-1.030,2.288,-0.646
H14,1.153,1.411,-0.809
O15,-3.445,1.475,-1.557
H16,-1.678,-0.505,1.750
C17,-1.480,1.416,-0.157
C18,-0.674,-0.429,1.356
H19,4.415,-2.694,1.920
H20,-3.129,2.129,-2.187
H21,4.276,-0.946,1.631
H22,2.925,-0.075,0.001
C23,-1.561,0.252,-2.421
H24,-2.206,-0.295,-3.106
H25,0.108,-2.024,2.571
O26,-2.328,1.829,0.899
C27,3.856,-1.926,1.397

Bonds of each atom but hydrogen, with their lengths:
C2: C11 1.386, C17 1.501, C18 1.398
C3: C8 1.397, C18 1.382, H25 1.081
O5: C8 1.359, C27 1.415
F6: C23 1.398
C8: C3 1.397, O5 1.359, C10 1.390
C9: H7 1.091, O15 1.423, C17 1.533, C23 1.507
C10: C8 1.390, C11 1.397, H22 1.079
C11: C2 1.386, C10 1.397, H14 1.082
O15: C9 1.423, H20 0.961
C17: C2 1.501, C9 1.533, H13 1.096, O26 1.416
C18: C2 1.398, C3 1.382, H16 1.081
C23: H1 1.087, F6 1.398, C9 1.507, H24 1.088
O26: H4 0.963, C17 1.416
C27: O5 1.415, H12 1.091, H19 1.084, H21 1.092

Aromatic bonds: C2:C11, C2:C18, C3:C8, C3:C18, C8:C10, C10:C11

SMILES: COc1ccc([C@H](O)[C@@H](O)CF)cc1

Atoms in the order of the SMILES: C27, O5, C8, C3, C18, C2, C17, O26, C9, O15, C23, F6, C11, C10